**Conformers (computed, gas phase, atoms numbered as in the SMILES, hydrogens last, from a machine-learned potential, ±0.1 kcal/mol)**

CC[C@H]1CN[C@]2(P(C)C)[C@H](CC)C[C@H](O[C@H](C)S)SC[C@H]12

conformer,shape,ΔE (kcal/mol)
1,C1-C2-C3-C4 -67°; N5-C6-P7-C8 61°; C6-C10-C11-C12 158°; C13-C14-O15-C16 132°; C14-O15-C16-C17 60°,0.00
2,C1-C2-C3-C4 63°; N5-C6-P7-C8 -83°; C6-C10-C11-C12 161°; C13-C14-O15-C16 160°; C14-O15-C16-C17 -92°,0.63
3,C1-C2-C3-C4 -67°; N5-C6-P7-C8 164°; C6-C10-C11-C12 162°; C13-C14-O15-C16 -57°; C14-O15-C16-C17 -138°,0.95
4,C1-C2-C3-C4 169°; N5-C6-P7-C8 61°; C6-C10-C11-C12 160°; C13-C14-O15-C16 79°; C14-O15-C16-C17 -177°,1.21
5,C1-C2-C3-C4 63°; N5-C6-P7-C8 66°; C6-C10-C11-C12 -61°; C13-C14-O15-C16 93°; C14-O15-C16-C17 -163°,1.83

CC[C@H]1CN[C@]2(P(C)C)[C@H](CC)C[C@@H](O[C@@H](C)S)SC[C@H]12

conformer,shape,ΔE (kcal/mol)
1,C1-C2-C3-C4 -66°; N5-C6-P7-C8 67°; C6-C10-C11-C12 -61°; C13-C14-O15-C16 -166°; C14-O15-C16-C17 93°,0.00
2,C1-C2-C3-C4 -68°; N5-C6-P7-C8 40°; C6-C10-C11-C12 170°; C13-C14-O15-C16 -165°; C14-O15-C16-C17 133°,0.78
3,C1-C2-C3-C4 62°; N5-C6-P7-C8 40°; C6-C10-C11-C12 169°; C13-C14-O15-C16 -160°; C14-O15-C16-C17 90°,1.51
4,C1-C2-C3-C4 -67°; N5-C6-P7-C8 40°; C6-C10-C11-C12 170°; C13-C14-O15-C16 -160°; C14-O15-C16-C17 90°,3.17
5,C1-C2-C3-C4 176°; N5-C6-P7-C8 -164°; C6-C10-C11-C12 163°; C13-C14-O15-C16 -114°; C14-O15-C16-C17 170°,3.28

CC[C@H]1CN[C@]23[C@H](CCC[C@@H]2NC(=O)c2nnsn2)CC[C@@H]3C1

conformer,shape,ΔE (kcal/mol)
1,C1-C2-C3-C4 170°; C10-C11-N12-C13 118°; C11-N12-C13-O14 -3°; N12-C13-C15-N16 -178°,0.00
2,C1-C2-C3-C4 -59°; C10-C11-N12-C13 111°; C11-N12-C13-O14 -1°; N12-C13-C15-N16 175°,1.49
3,C1-C2-C3-C4 171°; C10-C11-N12-C13 -47°; C11-N12-C13-O14 -1°; N12-C13-C15-N16 2°; hydrogen bond N5-H···O14 2.16 Å; hydrogen bond N12-H···N16 2.18 Å,2.98
4,C1-C2-C3-C4 170°; C10-C11-N12-C13 -48°; C11-N12-C13-O14 0°; N12-C13-C15-N16 178°; hydrogen bond N5-H···O14 2.14 Å,4.07
5,C1-C2-C3-C4 -180°; C10-C11-N12-C13 106°; C11-N12-C13-O14 6°; N12-C13-C15-N16 2°,5.52

CC[C@H]1CN[C@@]23[C@H](CCC[C@H]2NC(=O)c2nnsn2)CC[C@H]3C1

conformer,shape,ΔE (kcal/mol)
1,C1-C2-C3-C4 173°; C10-C11-N12-C13 -132°; C11-N12-C13-O14 -8°; N12-C13-C15-N16 0°,0.00
2,C1-C2-C3-C4 60°; C10-C11-N12-C13 -131°; C11-N12-C13-O14 -6°; N12-C13-C15-N16 1°; C2 on C3 equatorial; C7 on C6 equatorial; C11 on C6 axial; C21 on C22 equatorial; N5 on C6 axial; C22 on C6 equatorial; C20 on C7 equatorial; N12 on C11 equatorial,1.04
3,C1-C2-C3-C4 60°; C10-C11-N12-C13 -130°; C11-N12-C13-O14 -6°; N12-C13-C15-N16 -179°; C2 on C3 equatorial; C7 on C6 equatorial; C11 on C6 axial; C21 on C22 equatorial; N5 on C6 axial; C22 on C6 equatorial; C20 on C7 equatorial; N12 on C11 equatorial,2.16
4,C1-C2-C3-C4 -71°; C10-C11-N12-C13 -132°; C11-N12-C13-O14 -11°; N12-C13-C15-N16 170°; C2 on C3 equatorial; C7 on C6 equatorial; C11 on C6 axial; C21 on C22 equatorial; N5 on C6 axial; C22 on C6 equatorial; C20 on C7 equatorial; N12 on C11 equatorial,2.65
5,C1-C2-C3-C4 172°; C10-C11-N12-C13 -123°; C11-N12-C13-O14 -4°; N12-C13-C15-N16 179°,3.87

CC[C@H]1CN[C@H]2[C@H]1CCC[C@H]2C(=O)Nc1cnncc1F

conformer,shape,ΔE (kcal/mol)
1,C1-C2-C3-C4 65°; C10-C11-C12-O13 -28°; C11-C12-N14-C15 180°; C12-N14-C15-C16 -4°; N5 on C6 equatorial; C3 on C7 equatorial; C12 on C11 axial; hydrogen bond N14-H···N5 1.84 Å,0.00
2,C1-C2-C3-C4 159°; C10-C11-C12-O13 -9°; C11-C12-N14-C15 -176°; C12-N14-C15-C16 130°; N5 on C6 equatorial; C3 on C7 equatorial; C12 on C11 axial; hydrogen bond N14-H···N5 1.87 Å,3.88
3,C1-C2-C3-C4 66°; C10-C11-C12-O13 110°; C11-C12-N14-C15 180°; C12-N14-C15-C16 -1°; N5 on C6 equatorial; C3 on C7 equatorial; C12 on C11 axial,5.84
4,C1-C2-C3-C4 162°; C10-C11-C12-O13 116°; C11-C12-N14-C15 180°; C12-N14-C15-C16 5°; N5 on C6 equatorial; C3 on C7 equatorial; C12 on C11 axial; hydrogen bond N5-H···O13 2.25 Å,6.98

CC[C@H]1CN[C@H]2[C@@H]1CCC[C@H]2C(=O)Nc1cnncc1F

conformer,shape,ΔE (kcal/mol)
1,C1-C2-C3-C4 171°; C10-C11-C12-O13 -71°; C11-C12-N14-C15 -178°; C12-N14-C15-C16 -6°; N5 on C6 axial; C3 on C7 equatorial; C12 on C11 equatorial; hydrogen bond N14-H···N5 1.88 Å,0.00
2,C1-C2-C3-C4 -66°; C10-C11-C12-O13 -71°; C11-C12-N14-C15 -179°; C12-N14-C15-C16 -1°; N5 on C6 axial; C3 on C7 equatorial; C12 on C11 equatorial; hydrogen bond N14-H···N5 1.88 Å,1.11
3,C1-C2-C3-C4 179°; C10-C11-C12-O13 -28°; C11-C12-N14-C15 -179°; C12-N14-C15-C16 -10°; hydrogen bond N14-H···N5 1.81 Å,1.85
4,C1-C2-C3-C4 171°; C10-C11-C12-O13 -128°; C11-C12-N14-C15 -178°; C12-N14-C15-C16 3°; N5 on C6 axial; C3 on C7 equatorial; C12 on C11 equatorial,3.12
5,C1-C2-C3-C4 65°; C10-C11-C12-O13 123°; C11-C12-N14-C15 -179°; C12-N14-C15-C16 3°; N5 on C6 axial; C3 on C7 equatorial; C12 on C11 equatorial; hydrogen bond N5-H···O13 2.27 Å,3.20